Isomers (computed, isolated molecules, 298.15 K, ±0.03 eV):

C10H12O2:

isomer: relative enthalpy (eV)
- COC[C@@H]1C=C(c2ccco2)C1: 1.316
- OCC[C@@H]1C=C(c2ccco2)C1: 0.918
- C#CCC1=CCC[C@@H]1C(=O)OC: 0.732
- C#CC[C@@H]1CCC=C1C(=O)OC: 0.657
- OCC1=CCC[C@@H]1c1ccco1: 0.000

C16H13N5O2:

- COc1ccc(/N=N/c2ncccc2/C=N/O)c2ccncc12: 1.782
- C#CC(=C)c1cc(/N=C/c2cccnn2)c(NC(N)=O)cc1O: 1.179
- C#Cc1cc(NCCOC(=O)c2nn[nH]n2)c2ccccc2c1: 1.177
- N#Cc1cnnc(C(=O)N(C(=O)C2CCC2)c2ccccc2)n1: 0.818
- N#Cc1cnc(NN)c2cccc(COc3cc(C=O)c[nH]3)c12: 0.000